Bond dissociation enthalpies of CC(N)(C#N)CO, calculated (isolated molecules, 298.15 K, from a machine-learned potential, ±0.019 eV)

bond: radicals formed; bond dissociation enthalpy (eV)
C-C: C[C](N)CO + [C]#N; 4.896
O-H: CC(N)(C#N)C[O] + [H]; 4.643
C-H: [CH2]C(N)(C#N)CO + [H]; 4.513
N-H: CC([NH])(C#N)CO + [H]; 4.485
C-O: [CH2]C(C)(N)C#N + [OH]; 4.227
C-H: CC(N)(C#N)[CH]O + [H]; 4.143
C-N: C[C](C#N)CO + [NH2]; 3.483
C-C: [CH3] + N#C[C](N)CO; 3.276
C-C: C[C](N)C#N + [CH2]O; 3.151